Conformers of C#C[C@H]1CC[C@@H](C(=O)O)CC1 (computed, isolated molecules, atoms numbered as in the SMILES, hydrogens last, ±0.4 kJ/mol)

conformer: shape | relative energy (kJ/mol)
1: C5-C6-C7-O8 113°; C6-C7-O9-H19 179°; C2 on C3 axial; C7 on C6 equatorial | 0.0
2: C5-C6-C7-O8 133°; C6-C7-O9-H19 -178°; C2 on C3 equatorial; C7 on C6 axial | 1.5
3: C5-C6-C7-O8 -118°; C6-C7-O9-H19 0°; C2 on C3 axial; C7 on C6 equatorial | 21.3
4: C5-C6-C7-O8 106°; C6-C7-O9-H19 -2°; C2 on C3 axial; C7 on C6 equatorial | 21.4
5: C5-C6-C7-O8 95°; C6-C7-O9-H19 177° | 24.2